**Calculated conformers (gas phase, atoms numbered as in the SMILES, hydrogens last, machine-learned potential, ±0.1 kcal/mol)**

C[Si](C)(C)[C@@H](Br)CCC(N)=O

conformer: shape | energy above the lowest (kcal/mol)
- 1: C1-Si2-C5-Br6 178°; Si2-C5-C7-C8 176°; C5-C7-C8-C9 -63°; C7-C8-C9-N10 154°; C8-C9-N10-H26 -11° | 0.00
- 2: C1-Si2-C5-Br6 60°; Si2-C5-C7-C8 176°; C5-C7-C8-C9 -170°; C7-C8-C9-N10 -148°; C8-C9-N10-H26 -178° | 1.32
- 3: C1-Si2-C5-Br6 -64°; Si2-C5-C7-C8 176°; C5-C7-C8-C9 -175°; C7-C8-C9-N10 -160°; C8-C9-N10-H26 9° | 1.33
- 4: C1-Si2-C5-Br6 58°; Si2-C5-C7-C8 -64°; C5-C7-C8-C9 93°; C7-C8-C9-N10 -168°; C8-C9-N10-H26 -176° | 1.79

NN[C@@]1(C(=O)Nc2cnccn2)CO[C@@H](C#Cc2ccccc2)C1

- 1: H25-N1-N2-C3 -155°; N1-N2-C3-C4 -64°; N2-C3-C4-O5 -16°; C3-C4-N6-C7 177°; C4-N6-C7-C8 2°; hydrogen bond N6-H···O14 2.09 Å | 0.00
- 2: H25-N1-N2-C3 -156°; N1-N2-C3-C4 -64°; N2-C3-C4-O5 -16°; C3-C4-N6-C7 179°; C4-N6-C7-C8 1°; hydrogen bond N6-H···O14 2.08 Å | 0.20
- 3: H25-N1-N2-C3 -89°; N1-N2-C3-C4 -78°; N2-C3-C4-O5 164°; C3-C4-N6-C7 -178°; C4-N6-C7-C8 -1° | 0.62
- 4: H25-N1-N2-C3 158°; N1-N2-C3-C4 67°; N2-C3-C4-O5 -1°; C3-C4-N6-C7 -178°; C4-N6-C7-C8 -6°; hydrogen bond N6-H···O14 2.13 Å | 1.87
- 5: H25-N1-N2-C3 158°; N1-N2-C3-C4 67°; N2-C3-C4-O5 -1°; C3-C4-N6-C7 -178°; C4-N6-C7-C8 -7°; hydrogen bond N6-H···O14 2.12 Å | 1.94

NN[C@@]1(C(=O)Nc2cnccn2)CO[C@H](C#Cc2ccccc2)C1

- 1: H25-N1-N2-C3 158°; N1-N2-C3-C4 68°; N2-C3-C4-O5 0°; C3-C4-N6-C7 178°; C4-N6-C7-C8 -5°; hydrogen bond N6-H···O14 2.13 Å | 0.00
- 2: H25-N1-N2-C3 91°; N1-N2-C3-C4 76°; N2-C3-C4-O5 -161°; C3-C4-N6-C7 179°; C4-N6-C7-C8 -4° | 1.07
- 3: H25-N1-N2-C3 144°; N1-N2-C3-C4 161°; N2-C3-C4-O5 -23°; C3-C4-N6-C7 174°; C4-N6-C7-C8 7°; hydrogen bond N6-H···O14 2.06 Å | 2.14
- 4: H25-N1-N2-C3 81°; N1-N2-C3-C4 61°; N2-C3-C4-O5 -3°; C3-C4-N6-C7 180°; C4-N6-C7-C8 -4°; hydrogen bond N1-H···O5 2.21 Å; hydrogen bond N6-H···O14 2.11 Å | 3.03
- 5: H25-N1-N2-C3 -146°; N1-N2-C3-C4 -166°; N2-C3-C4-O5 26°; C3-C4-N6-C7 -175°; C4-N6-C7-C8 -3° | 3.20

CC(=O)N[C@@H](OB(O/C=N\O)c1nnnn1C(F)(F)F)C(C)(C)C

- 1: C1-C2-N4-C5 -174°; C2-N4-C5-O6 67°; N4-C5-O6-B7 -103°; C5-O6-B7-O8 168°; O6-B7-O8-C9 7° | 0.00
- 2: C1-C2-N4-C5 -177°; C2-N4-C5-O6 108°; N4-C5-O6-B7 -54°; C5-O6-B7-O8 -178°; O6-B7-O8-C9 -13° | 2.30

CC(=O)c1cccc(Cl)n1

conformer: shape; energy above the lowest (kcal/mol)
- 1: C1-C2-C4-C5 -180°; 0.00
- 2: C1-C2-C4-C5 4°; 5.76

CCOC(=O)c1cc(P(C)C)c(CO)c(C(C)(C)C)c1F

conformer: shape | energy above the lowest (kcal/mol)
- 1: C1-C2-O3-C4 -180°; C2-O3-C4-O5 1°; O3-C4-C6-C7 -155°; C7-C8-P9-C10 -86°; C8-C12-C13-O14 76° | 0.00
- 2: C1-C2-O3-C4 -82°; C2-O3-C4-O5 0°; O3-C4-C6-C7 -157°; C7-C8-P9-C10 -46°; C8-C12-C13-O14 -74° | 0.32
- 3: C1-C2-O3-C4 -179°; C2-O3-C4-O5 -1°; O3-C4-C6-C7 -21°; C7-C8-P9-C10 -8°; C8-C12-C13-O14 115° | 1.29
- 4: C1-C2-O3-C4 82°; C2-O3-C4-O5 0°; O3-C4-C6-C7 -25°; C7-C8-P9-C10 1°; C8-C12-C13-O14 96° | 2.32
- 5: C1-C2-O3-C4 -180°; C2-O3-C4-O5 0°; O3-C4-C6-C7 -167°; C7-C8-P9-C10 10°; C8-C12-C13-O14 -118° | 2.33